Conformers of O=S(=O)([C@@H]1CCOC1)[C@@H]1CC[C@H](C#Cc2ncno2)CS1 (computed, gas phase, atoms numbered as in the SMILES, hydrogens last, machine-learned potential, ±0.4 kJ/mol)

{"conformer": "1", "shape": "O1-S2-C4-C5 -63°; O1-S2-C9-C10 73°; S2 on C9 axial; C13 on C12 equatorial", "delta_e_kj_per_mol": 0.0}
{"conformer": "2", "shape": "O1-S2-C4-C5 29°; O1-S2-C9-C10 69°; S2 on C9 axial; C13 on C12 equatorial", "delta_e_kj_per_mol": 0.8}
{"conformer": "3", "shape": "O1-S2-C4-C5 65°; O1-S2-C9-C10 -63°", "delta_e_kj_per_mol": 17.2}
{"conformer": "4", "shape": "O1-S2-C4-C5 -44°; O1-S2-C9-C10 33°; S2 on C9 equatorial; C13 on C12 axial", "delta_e_kj_per_mol": 23.7}